## Isomers of C5H11ClSi (calculated, gas phase, 298.15 K, ±0.014 eV)

| isomer | relative enthalpy (eV) |
| --- | --- |
| [SiH3][C@H]1CC[C@H](Cl)C1 | 0.000 |
| C=C(C)C[SiH2]CCl | 0.244 |
| C=CCC[SiH2]CCl | 0.470 |
| C=C(C)[C@H](Cl)C[SiH3] | 0.474 |
| ClC[SiH2]C1CCC1 | 0.736 |